Computed conformers (gas phase, atoms numbered as in the SMILES, hydrogens last, machine-learned potential, ±0.4 kJ/mol)

CS(=O)(=O)[C@H]1C(=O)OC[C@@H]1c1ccco1:

conformer	shape	relative energy (kJ/mol)
1	C1-S2-C5-C6 64°; C9-C10-C11-C12 120°	0.0
2	C1-S2-C5-C6 63°; C9-C10-C11-C12 -103°	1.8
3	C1-S2-C5-C6 66°; C9-C10-C11-C12 -12°	1.9
4	C1-S2-C5-C6 64°; C9-C10-C11-C12 120°	2.3

CS(=O)(=O)[C@H]1C(=O)OC[C@H]1c1cccs1:

conformer	shape	relative energy (kJ/mol)
1	C1-S2-C5-C6 57°; C9-C10-C11-C12 34°	0.0
2	C1-S2-C5-C6 -44°; C9-C10-C11-C12 -151°	3.3
3	C1-S2-C5-C6 60°; C9-C10-C11-C12 -147°	3.3
4	C1-S2-C5-C6 66°; C9-C10-C11-C12 -146°	7.7
5	C1-S2-C5-C6 66°; C9-C10-C11-C12 34°	9.3

CS(=O)(=O)[C@H]1C(=O)OC[C@@H]1c1cccs1:

conformer	shape	relative energy (kJ/mol)
1	C1-S2-C5-C6 65°; C9-C10-C11-C12 -29°	0.0
2	C1-S2-C5-C6 65°; C9-C10-C11-C12 -69°	1.9
3	C1-S2-C5-C6 65°; C9-C10-C11-C12 128°	4.2
4	C1-S2-C5-C6 62°; C9-C10-C11-C12 -134°	7.5
5	C1-S2-C5-C6 64°; C9-C10-C11-C12 -56°	7.7

CS(=O)(=O)[C@H]1COC(=O)[C@H]1C#N:

conformer	shape	relative energy (kJ/mol)
1	C1-S2-C5-C6 169°	0.0
2	C1-S2-C5-C6 -69°	3.5
3	C1-S2-C5-C6 -52°	4.0
4	C1-S2-C5-C6 -168°	8.1
5	C1-S2-C5-C6 80°	12.2

19
CS(=O)(=O)[C@H]1COC(=O)[C@H]1C#N conformer 1, 0.0 kJ/mol
C -1.19 1.85 -1.09
S -0.78 1.11 0.45
O -0.43 2.15 1.36
O -1.79 0.15 0.80
C 0.74 0.18 0.15
C 1.29 -0.26 1.52
O 0.74 -1.55 1.78
C 0.25 -2.12 0.65
O -0.26 -3.19 0.61
C 0.55 -1.18 -0.52
C -0.42 -1.27 -1.61
N -1.15 -1.31 -2.50
H -2.08 2.45 -0.88
H -0.37 2.50 -1.40
H -1.41 1.09 -1.83
H 1.42 0.85 -0.37
H 1.00 0.40 2.32
H 2.38 -0.34 1.48
H 1.51 -1.50 -0.92

19
CS(=O)(=O)[C@H]1COC(=O)[C@H]1C#N conformer 2, 3.5 kJ/mol
C -0.14 1.83 0.77
S 0.99 0.54 1.20
O 2.30 0.90 0.76
O 0.76 0.19 2.57
C 0.50 -0.90 0.24
C -0.84 -1.49 0.70
O -1.84 -0.89 -0.14
C -1.30 -0.40 -1.27
O -1.92 0.14 -2.13
C 0.22 -0.67 -1.25
C 0.98 0.34 -1.96
N 1.54 1.16 -2.55
H -0.02 2.09 -0.28
H -1.15 1.51 1.00
H 0.15 2.67 1.39
H 1.33 -1.58 0.42
H -0.86 -2.56 0.56
H -1.07 -1.24 1.74
H 0.36 -1.63 -1.77

19
CS(=O)(=O)[C@H]1COC(=O)[C@H]1C#N conformer 3, 4.0 kJ/mol
C -2.08 -0.73 -0.57
S -0.85 -1.44 0.48
O -1.27 -1.30 1.84
O -0.51 -2.72 -0.06
C 0.64 -0.47 0.31
C 1.15 -0.22 -1.10
O 2.14 0.81 -0.94
C 1.95 1.51 0.20
O 2.63 2.41 0.55
C 0.72 0.93 0.94
C -0.43 1.78 0.67
N -1.34 2.44 0.41
H -1.76 -0.78 -1.60
H -2.94 -1.38 -0.42
H -2.32 0.28 -0.26
H 1.35 -1.11 0.84
H 1.63 -1.09 -1.54
H 0.37 0.16 -1.77
H 0.91 0.90 2.01

19
CS(=O)(=O)[C@H]1COC(=O)[C@H]1C#N conformer 4, 8.1 kJ/mol
C 0.13 2.31 -0.81
S 0.08 1.46 0.73
O -1.27 1.41 1.19
O 1.11 1.97 1.58
C 0.59 -0.22 0.32
C 0.31 -1.15 1.51
O 0.28 -2.46 0.93
C 0.03 -2.42 -0.39
O -0.07 -3.38 -1.08
C -0.08 -0.95 -0.84
C -1.48 -0.62 -1.09
N -2.58 -0.36 -1.34
H 1.13 2.22 -1.24
H -0.08 3.35 -0.57
H -0.64 1.91 -1.47
H 1.66 -0.16 0.14
H 1.09 -1.12 2.26
H -0.66 -0.94 1.95
H 0.46 -0.84 -1.78

CS(=O)(=O)[C@H]1COC(=O)[C@@H]1C#N:

conformer	shape	relative energy (kJ/mol)
1	C1-S2-C5-C6 172°	0.0
2	C1-S2-C5-C6 -56°	8.4
3	C1-S2-C5-C6 171°	10.5
4	C1-S2-C5-C6 66°	12.6
5	C1-S2-C5-C6 -71°	21.4

19
CS(=O)(=O)[C@H]1COC(=O)[C@@H]1C#N conformer 1, 0.0 kJ/mol
C 0.39 2.42 -0.35
S 0.96 0.87 -0.96
O 2.19 0.54 -0.29
O 0.90 0.87 -2.39
C -0.27 -0.30 -0.41
C 0.01 -1.67 -1.04
O -0.54 -2.62 -0.11
C -0.71 -2.09 1.12
O -1.14 -2.68 2.05
C -0.22 -0.63 1.08
C -1.00 0.26 1.93
N -1.61 1.03 2.54
H 1.13 3.15 -0.67
H -0.58 2.64 -0.80
H 0.32 2.39 0.73
H -1.25 0.08 -0.71
H 1.08 -1.85 -1.14
H -0.48 -1.80 -1.99
H 0.82 -0.63 1.41

19
CS(=O)(=O)[C@H]1COC(=O)[C@@H]1C#N conformer 2, 8.4 kJ/mol
C -2.04 0.18 0.71
S -1.00 -1.25 0.69
O -1.63 -2.25 -0.12
O -0.60 -1.53 2.03
C 0.48 -0.75 -0.19
C 0.20 -0.20 -1.59
O 0.06 1.22 -1.42
C 0.64 1.64 -0.27
O 0.65 2.77 0.09
C 1.20 0.42 0.48
C 2.65 0.34 0.27
N 3.78 0.25 0.06
H -1.56 0.98 1.26
H -2.94 -0.15 1.24
H -2.29 0.48 -0.30
H 1.07 -1.67 -0.21
H -0.72 -0.58 -2.02
H 1.03 -0.39 -2.26
H 1.00 0.50 1.55

19
CS(=O)(=O)[C@H]1COC(=O)[C@@H]1C#N conformer 3, 10.5 kJ/mol
C -2.13 1.02 -0.91
S -0.85 -0.12 -1.33
O 0.14 0.57 -2.10
O -1.46 -1.31 -1.83
C -0.12 -0.53 0.25
C 0.88 -1.68 0.07
O 2.17 -1.09 -0.06
C 2.19 0.19 0.36
O 3.16 0.87 0.40
C 0.76 0.61 0.77
C 0.67 0.75 2.22
N 0.55 0.82 3.37
H -2.87 0.52 -0.30
H -1.71 1.89 -0.41
H -2.57 1.32 -1.86
H -0.93 -0.80 0.92
H 0.87 -2.34 0.94
H 0.68 -2.26 -0.83
H 0.57 1.57 0.30

19
CS(=O)(=O)[C@H]1COC(=O)[C@@H]1C#N conformer 4, 12.6 kJ/mol
C -0.79 -2.34 -0.96
S -0.92 -1.18 0.36
O -0.54 -1.82 1.58
O -2.18 -0.50 0.25
C 0.35 0.03 -0.02
C 0.07 0.81 -1.31
O 0.59 2.13 -1.08
C 0.76 2.38 0.24
O 1.15 3.41 0.67
C 0.36 1.13 1.04
C 1.27 0.88 2.15
N 2.01 0.68 3.01
H -0.99 -1.83 -1.91
H 0.19 -2.80 -0.94
H -1.56 -3.08 -0.77
H 1.30 -0.49 -0.06
H -1.00 0.89 -1.49
H 0.58 0.40 -2.17
H -0.65 1.30 1.42

CS(=O)(=O)[C@H]1COC(=O)[C@H]1[C@H]1CO1:

conformer	shape	relative energy (kJ/mol)
1	C1-S2-C5-C6 -46°; C8-C10-C11-C12 -24°	0.0
2	C1-S2-C5-C6 74°; C8-C10-C11-C12 -34°	4.4
3	C1-S2-C5-C6 -59°; C8-C10-C11-C12 -160°	7.7
4	C1-S2-C5-C6 178°; C8-C10-C11-C12 -34°	8.8
5	C1-S2-C5-C6 70°; C8-C10-C11-C12 -149°	11.7